Bonds broken and formed, computed (isolated molecules, 298.15 K, bond dissociation enthalpies in kcal/mol, ±0.5 kcal/mol)

COCC=CCP(C)(C)=O + Br (hydrogen bromide) → COCBr + C=CCP(C)(C)=O; broken C-C in COCC=CCP(C)(C)=O 97.5, Br-H in Br (hydrogen bromide) 87.2; formed C-Br in COCBr 69.3, C-H in C=CCP(C)(C)=O 111.2; ΔH 184.7 - 180.5 = 4.2 kcal/mol